Conformers, computed (isolated molecules, atoms numbered as in the SMILES, hydrogens last, ±0.004 eV)

**O=C(O)[C@H]1NC(=O)[C@@H]1c1ccc(C(F)(F)F)cc1**

conformer	shape	relative energy (eV)
1	O1-C2-O3-H19 0°; O1-C2-C4-N5 0°; C6-C8-C9-C10 -150°; C11-C12-C13-F14 34°	0.000
2	O1-C2-O3-H19 1°; O1-C2-C4-N5 171°; C6-C8-C9-C10 29°; C11-C12-C13-F14 -26°	0.032
3	O1-C2-O3-H19 -179°; O1-C2-C4-N5 170°; C6-C8-C9-C10 -147°; C11-C12-C13-F14 152°	0.102

**O=C(O)[C@@H]1NC(=O)[C@@H]1c1ccc(C(F)(F)F)cc1**

conformer	shape	relative energy (eV)
1	O1-C2-O3-H19 2°; O1-C2-C4-N5 5°; C6-C8-C9-C10 -21°; C11-C12-C13-F14 151°	0.000
2	O1-C2-O3-H19 3°; O1-C2-C4-N5 5°; C6-C8-C9-C10 -25°; C11-C12-C13-F14 -37°	0.001
3	O1-C2-O3-H19 -3°; O1-C2-C4-N5 -162°; C6-C8-C9-C10 -166°; C11-C12-C13-F14 -148°	0.038
4	O1-C2-O3-H19 180°; O1-C2-C4-N5 -166°; C6-C8-C9-C10 -168°; C11-C12-C13-F14 156°	0.128
5	O1-C2-O3-H19 179°; O1-C2-C4-N5 -165°; C6-C8-C9-C10 14°; C11-C12-C13-F14 -53°	0.129

**CC(=O)Oc1ccc2cc(C(C)C)oc2c1**

conformer	shape	relative energy (eV)
1	C1-C2-O4-C5 -178°; C2-O4-C5-C6 80°; C9-C10-C11-C12 -118°	0.000
2	C1-C2-O4-C5 180°; C2-O4-C5-C6 -96°; C9-C10-C11-C12 -5°	0.001
3	C1-C2-O4-C5 179°; C2-O4-C5-C6 67°; C9-C10-C11-C12 -119°	0.013
4	C1-C2-O4-C5 180°; C2-O4-C5-C6 -88°; C9-C10-C11-C12 -119°	0.014
5	C1-C2-O4-C5 -180°; C2-O4-C5-C6 -92°; C9-C10-C11-C12 180°	0.103

**C#C[C@]1(NC)[C@H](O)C[C@H](C/C=C\B(O)O)C[C@]1(C)NN**

conformer	shape	relative energy (eV)
1	C2-C3-N4-C5 48°; C3-C6-O7-H27 -66°; C8-C9-C10-C11 62°; C9-C10-C11-C12 88°; C11-C12-B13-O14 -6°; C2 on C3 axial; N4 on C3 equatorial; O7 on C6 equatorial; C10 on C9 equatorial; C18 on C17 axial; N19 on C17 equatorial; hydrogen bond N4-H···O7 2.20 Å	0.000
2	C2-C3-N4-C5 49°; C3-C6-O7-H27 180°; C8-C9-C10-C11 -63°; C9-C10-C11-C12 109°; C11-C12-B13-O14 -8°; C2 on C3 axial; N4 on C3 equatorial; O7 on C6 equatorial; C10 on C9 equatorial; C18 on C17 axial; N19 on C17 equatorial; hydrogen bond N4-H···O7 2.14 Å	0.124
3	C2-C3-N4-C5 50°; C3-C6-O7-H27 172°; C8-C9-C10-C11 69°; C9-C10-C11-C12 158°; C11-C12-B13-O14 -159°; C2 on C3 axial; N4 on C3 equatorial; O7 on C6 equatorial; C10 on C9 equatorial; C18 on C17 axial; N19 on C17 equatorial; hydrogen bond N4-H···O7 2.15 Å	0.146

**C#C[C@]1(NC)[C@@H](O)C[C@@H](C/C=C/B(O)O)C[C@]1(C)NN**

conformer	shape	relative energy (eV)
1	C2-C3-N4-C5 26°; C3-C6-O7-H27 -64°; C8-C9-C10-C11 -173°; C9-C10-C11-C12 -117°; C11-C12-B13-O14 -175°; C2 on C3 equatorial; N4 on C3 axial; O7 on C6 equatorial; C10 on C9 equatorial; C18 on C17 equatorial; N19 on C17 axial; hydrogen bond N4-H···O7 2.21 Å	0.000
2	C2-C3-N4-C5 25°; C3-C6-O7-H27 -63°; C8-C9-C10-C11 -64°; C9-C10-C11-C12 119°; C11-C12-B13-O14 180°; C2 on C3 equatorial; N4 on C3 axial; O7 on C6 equatorial; C10 on C9 equatorial; C18 on C17 equatorial; N19 on C17 axial; hydrogen bond N4-H···O7 2.23 Å	0.016
3	C2-C3-N4-C5 -58°; C3-C6-O7-H27 -59°; C8-C9-C10-C11 64°; C9-C10-C11-C12 -109°; C11-C12-B13-O14 -162°; C2 on C3 equatorial; N4 on C3 axial; O7 on C6 equatorial; C10 on C9 equatorial; C18 on C17 equatorial; N19 on C17 axial	0.178
4	C2-C3-N4-C5 -59°; C3-C6-O7-H27 -175°; C8-C9-C10-C11 -66°; C9-C10-C11-C12 -116°; C11-C12-B13-O14 -1°; C2 on C3 axial; N4 on C3 equatorial; O7 on C6 axial; C10 on C9 axial; C18 on C17 axial; N19 on C17 equatorial	0.253
5	C2-C3-N4-C5 -58°; C3-C6-O7-H27 -55°; C8-C9-C10-C11 59°; C9-C10-C11-C12 -120°; C11-C12-B13-O14 -22°; C2 on C3 equatorial; N4 on C3 axial; O7 on C6 equatorial; C10 on C9 equatorial; C18 on C17 equatorial; N19 on C17 axial	0.260

**O=C(CS)C(=O)Cc1ccc(C(F)(F)F)cc1**

conformer	shape	relative energy (eV)
1	O1-C2-C3-S4 108°; C2-C3-S4-H20 78°; O1-C2-C5-O6 158°; C2-C5-C7-C8 -77°; C5-C7-C8-C9 -79°	0.000
2	O1-C2-C3-S4 108°; C2-C3-S4-H20 78°; O1-C2-C5-O6 161°; C2-C5-C7-C8 -76°; C5-C7-C8-C9 -75°	0.003
3	O1-C2-C3-S4 -103°; C2-C3-S4-H20 -78°; O1-C2-C5-O6 -177°; C2-C5-C7-C8 -83°; C5-C7-C8-C9 102°	0.020
4	O1-C2-C3-S4 -108°; C2-C3-S4-H20 -79°; O1-C2-C5-O6 -167°; C2-C5-C7-C8 -178°; C5-C7-C8-C9 91°	0.051
5	O1-C2-C3-S4 -17°; C2-C3-S4-H20 33°; O1-C2-C5-O6 171°; C2-C5-C7-C8 -79°; C5-C7-C8-C9 100°	0.052